Calculated enthalpies of isomers (isolated molecules, 298.15 K):

C12H20OS (±0.2 kcal/mol)

isomer: enthalpy above the lowest of these (kcal/mol)
- C1CO[C@H]2[C@H](C1)CC[C@@H]1SCCC[C@H]21: 1.4
- C1CO[C@H]2[C@@H](C1)CC[C@H]1SCCC[C@@H]21: 9.7
- C1CO[C@H]2[C@H](C1)CC[C@H]1SCCC[C@H]21: 0.0
- C1CO[C@H]2[C@H](C1)CC[C@@H]1SCCC[C@@H]21: 8.6

C11H12O2 (±0.2 kcal/mol)

- CC(=O)O/C(C)=C\c1ccccc1: 0.0
- CC(=O)O/C(C)=C/c1ccccc1: 0.8

C13H16O (±0.6 kcal/mol)

- Cc1cc2ccc(C(C)(C)C)cc2o1: 0.0
- O=C[C@H]1CC[C@H](Cc2ccccc2)C1: 6.9

C7H8N2O2 (±0.5 kcal/mol)

- NC(=O)c1cccnc1CO: 0.0
- CCc1cccnc1[N+](=O)[O-]: 73.7
- COC(=O)c1ncccc1N: 3.5

C13H11N5O2S (±0.3 kcal/mol)

- CSc1cc(/N=C/c2c(C)cc3cnnnc3c2O)no1: 0.0
- CSc1cc(/N=C\c2c(C)cc3cnnnc3c2O)no1: 5.7

C6H9NO (±0.4 kcal/mol)

- CC#C[C@H](C=O)CN: 38.8
- CC#CC/N=C/CO: 49.1
- C#CCCO/C=C\N: 57.0
- OCCc1ccc[nH]1: 0.0